**Enthalpies of homolysis, calculated (gas phase, 298.15 K, some bonds left out, from a machine-learned potential, ±2 kJ/mol)**

COCCCCl

bond: radicals formed; enthalpy of homolysis (kJ/mol)
C-H: COC[CH]CCl + [H]; 416.7
C-H: COCC[CH]Cl + [H]; 411.1
C-H: [CH2]OCCCCl + [H]; 404.0
C-H: CO[CH]CCCl + [H]; 399.4
C-C: [CH2]COC + [CH2]Cl; 377.2
C-C: [CH2]OC + [CH2]CCl; 364.8
C-O: C[O] + [CH2]CCCl; 363.5
C-Cl: [CH2]CCOC + [Cl]; 359.2
C-O: [CH3] + [O]CCCCl; 351.8

O=C(O)C1CC(C(F)(F)F)CCN1

C-F: O=C(O)C1CC([C](F)F)CCN1 + [F]; 535.0
C-O: O=[C]C1CC(C(F)(F)F)CCN1 + [OH]; 452.2
C-H: O=C(O)C1[CH]C(C(F)(F)F)CCN1 + [H]; 424.0
C-H: O=C(O)C1CC(C(F)(F)F)[CH]CN1 + [H]; 422.7
C-C: O=C(O)C1C[CH]CCN1 + F[C](F)F; 421.0
C-H: O=C(O)C1C[C](C(F)(F)F)CCN1 + [H]; 416.4
N-H: O=C(O)C1CC(C(F)(F)F)CC[N]1 + [H]; 399.8
C-H: O=C(O)C1CC(C(F)(F)F)C[CH]N1 + [H]; 385.8
C-C: O=[C]O + FC(F)(F)C1C[CH]NCC1; 352.5

FCNCS

C-F: [F] + [CH2]NCS; 465.9
N-H: FC[N]CS + [H]; 420.6
C-H: F[CH]NCS + [H]; 417.6
C-N: [CH2]F + [NH]CS; 384.3
C-H: FCN[CH]S + [H]; 382.9
S-H: FCNC[S] + [H]; 369.4
C-N: [NH]CF + [CH2]S; 336.4
C-S: [CH2]NCF + [SH]; 291.5

CC(=CN(C)C)CO

O-H: CC(=CN(C)C)C[O] + [H]; 447.3
C-H: CC(=[C]N(C)C)CO + [H]; 430.6
C-C: [CH3] + CN(C)C=[C]CO; 413.6
C-C: C[C]=CN(C)C + [CH2]O; 398.6
C-N: [CH]=C(C)CO + C[N]C; 391.9
C-H: [CH2]N(C)C=C(C)CO + [H]; 386.8
C-H: [CH2]C(=CN(C)C)CO + [H]; 364.4
C-O: [CH2]C(C)=CN(C)C + [OH]; 333.0
C-H: CC([CH]O)=CN(C)C + [H]; 324.1
C-N: C[N]C=C(C)CO + [CH3]; 269.4

CC(=O)C1CCCC(C(=O)Cn2cncn2)O1

C-H: CC(=O)C1CCCC(C(=O)Cn2[c]ncn2)O1 + [H]; 497.8
C-H: CC(=O)C1CCCC(C(=O)Cn2cn[c]n2)O1 + [H]; 494.8
C-H: CC(=O)C1[CH]CCC(C(=O)Cn2cncn2)O1 + [H]; 424.8
C-H: CC(=O)C1CC[CH]C(C(=O)Cn2cncn2)O1 + [H]; 421.9
C-H: CC(=O)C1C[CH]CC(C(=O)Cn2cncn2)O1 + [H]; 416.6
C-H: [CH2]C(=O)C1CCCC(C(=O)Cn2cncn2)O1 + [H]; 404.4
C-N: [CH2]C(=O)C1CCCC(C(C)=O)O1 + C1=NC=N[N]1; 369.5
C-H: CC(=O)C1CCCC(C(=O)[CH]n2cncn2)O1 + [H]; 362.1
C-C: [CH3] + O=[C]C1CCCC(C(=O)Cn2cncn2)O1; 358.6
C-C: CC(=O)C1CCC[CH]O1 + O=[C]Cn1cncn1; 348.2
C-C: C[C]=O + O=C(Cn1cncn1)C1CCC[CH]O1; 338.9
C-C: CC(=O)C1CCCC([C]=O)O1 + [CH2]n1cncn1; 328.2

CC(=O)N1CCOC(C(C)(C)C)C1

C-H: [CH2]C(C)(C)C1CN(C(C)=O)CCO1 + [H]; 426.0
C-H: [CH2]C(=O)N1CCOC(C(C)(C)C)C1 + [H]; 414.7
C-H: CC(=O)N1C[CH]OC(C(C)(C)C)C1 + [H]; 405.9
C-H: CC(=O)N1CCO[C](C(C)(C)C)C1 + [H]; 401.3
C-H: CC(=O)N1[CH]COC(C(C)(C)C)C1 + [H]; 389.2
C-H: CC(=O)N1[CH]C(C(C)(C)C)OCC1 + [H]; 386.4
C-N: C[C]=O + CC(C)(C)C1C[N]CCO1; 379.0
C-C: C[C](C)C1CN(C(C)=O)CCO1 + [CH3]; 365.2
C-C: [CH3] + CC(C)(C)C1CN([C]=O)CCO1; 360.8
C-C: CC(=O)N1C[CH]OCC1 + C[C](C)C; 359.9